**Calculated effects of one substituent (isolated molecules, 298.15 K, ±0.5 kcal/mol)**

Bond dissociation enthalpy

| substituent | molecule | product | bond dissociation enthalpy (kcal/mol) |
| --- | --- | --- | --- |
| amino | COCNS(=O)(=O)CN | COCNS(=O)(=O)[CH]N + [H] | 92.2 |
| hydroxy | COCNS(=O)(=O)CO | COCNS(=O)(=O)[CH]O + [H] | 92.9 |
| cyclopropyl | COCNS(=O)(=O)CC1CC1 | COCNS(=O)(=O)[CH]C1CC1 + [H] | 97.4 |
| methoxycarbonyl | COCNS(=O)(=O)CC(=O)OC | COCNS(=O)(=O)[CH]C(=O)OC + [H] | 97.6 |
| isopropyl | COCNS(=O)(=O)CC(C)C | COCNS(=O)(=O)[CH]C(C)C + [H] | 98.9 |
| tert-butyl | COCNS(=O)(=O)CC(C)(C)C | COCNS(=O)(=O)[CH]C(C)(C)C + [H] | 99.1 |
| ethyl | CCCS(=O)(=O)NCOC | CC[CH]S(=O)(=O)NCOC + [H] | 100.1 |
| methyl | CCS(=O)(=O)NCOC | C[CH]S(=O)(=O)NCOC + [H] | 100.2 |
| hydroxymethyl | COCNS(=O)(=O)CCO | COCNS(=O)(=O)[CH]CO + [H] | 100.3 |
| nitro | COCNS(=O)(=O)C[N+](=O)[O-] | COCNS(=O)(=O)[CH][N+](=O)[O-] + [H] | 101.4 |
| methylsulfonyl | COCNS(=O)(=O)CS(C)(=O)=O | COCNS(=O)(=O)[CH]S(C)(=O)=O + [H] | 103.7 |
| trifluoromethyl | COCNS(=O)(=O)CC(F)(F)F | COCNS(=O)(=O)[CH]C(F)(F)F + [H] | 104.1 |

Proton affinity

| substituent | molecule | product | proton affinity (kcal/mol) |
| --- | --- | --- | --- |
| methylsulfonyl | C#CCNC(=O)c1cccc(S(C)(=O)=O)c1 | C#CCNC(=[OH+])c1cccc(S(C)(=O)=O)c1 | 209.8 |
| formyl | C#CCNC(=O)c1cccc(C=O)c1 | C#CCNC(=[OH+])c1cccc(C=O)c1 | 211.5 |
| chloro | C#CCNC(=O)c1cccc(Cl)c1 | C#CCNC(=[OH+])c1cccc(Cl)c1 | 212.2 |
| bromo | C#CCNC(=O)c1cccc(Br)c1 | C#CCNC(=[OH+])c1cccc(Br)c1 | 212.3 |
| methoxycarbonyl | C#CCNC(=O)c1cccc(C(=O)OC)c1 | C#CCNC(=[OH+])c1cccc(C(=O)OC)c1 | 213.8 |
| ethynyl | C#CCNC(=O)c1cccc(C#C)c1 | C#CCNC(=[OH+])c1cccc(C#C)c1 | 214.1 |
| mercapto | C#CCNC(=O)c1cccc(S)c1 | C#CCNC(=[OH+])c1cccc(S)c1 | 214.6 |
| acetoxy | C#CCNC(=O)c1cccc(OC(C)=O)c1 | C#CCNC(=[OH+])c1cccc(OC(C)=O)c1 | 217.0 |
| methyl | C#CCNC(=O)c1cccc(C)c1 | C#CCNC(=[OH+])c1cccc(C)c1 | 217.1 |
| ethyl | C#CCNC(=O)c1cccc(CC)c1 | C#CCNC(=[OH+])c1cccc(CC)c1 | 217.5 |
| amino | C#CCNC(=O)c1cccc(N)c1 | C#CCNC(=[OH+])c1cccc(N)c1 | 218.6 |
| aminomethyl | C#CCNC(=O)c1cccc(CN)c1 | C#CCNC(=[OH+])c1cccc(CN)c1 | 219.4 |